**Bond dissociation enthalpies of CC(=O)OC(Br)CC1CCC1 (calculated, gas phase, 298.15 K, machine-learned potential, ±2 kJ/mol)**

bond: radicals formed, bond dissociation enthalpy (kJ/mol)
C-Br: CC(=O)O[CH]CC1CCC1 + [Br] (bromine atom), 290.8
C-O: CC([O])=O + Br[CH]CC1CCC1, 368.4
C-C: [CH2]C(Br)OC(C)=O + [CH]1CCC1, 376.5
C-C: CC(=O)O[CH]Br + [CH2]C1CCC1, 383.5
C-C: [CH3] (methyl radical) + O=[C]OC(Br)CC1CCC1, 398.1
C-H: CC(=O)OC(Br)[CH]C1CCC1 + [H] (hydrogen atom), 402.8
C-O: C[C]=O (acetyl radical) + [O]C(Br)CC1CCC1, 404.5
C-H: CC(=O)OC(Br)C[C]1CCC1 + [H] (hydrogen atom), 411.8
C-H: [CH2]C(=O)OC(Br)CC1CCC1 + [H] (hydrogen atom), 412.1
C-H: CC(=O)O[C](Br)CC1CCC1 + [H] (hydrogen atom), 419.0
C-H: CC(=O)OC(Br)CC1C[CH]C1 + [H] (hydrogen atom), 419.2
C-H: CC(=O)OC(Br)CC1[CH]CC1 + [H] (hydrogen atom), 421.0